## Computed electron affinities of radicals (gas phase, 298.15 K, ±0.6 kcal/mol)

radical: anion; electron affinity (kcal/mol)
C1CCC2[N]CNC3CCCCCC23CC1: C1CCC2[N-]CNC3CCCCCC23CC1; 25.8
C1CCC2OCC2[N]C1: C1CCC2OCC2[N-]C1; 26.5